Bond lengths and angles (calculated, isolated molecules, atoms numbered as in the SMILES, hydrogens last)

C/C(=C/C1CC1)Oc1ccccc1:

bond: length (Å)
C1-C2: 1.492
C2=C3: 1.333
C3-C4: 1.470
C4-C5: 1.509
C5-C6: 1.498
C2-O7: 1.391
O7-C8: 1.371
C8:C9: 1.392
C9:C10: 1.387
C10:C11: 1.393
C11:C12: 1.389
C12:C13: 1.393
C6-C4: 1.510
C13:C8: 1.391
C1-H14: 1.090
C1-H15: 1.091
C1-H16: 1.087
C3-H17: 1.084
C4-H18: 1.079
C5-H19: 1.079
C5-H20: 1.080
C6-H21: 1.079
C6-H22: 1.080
C9-H23: 1.080
C10-H24: 1.081
C11-H25: 1.080
C12-H26: 1.081
C13-H27: 1.081

angle: value (degrees)
C1-C2-C3: 126.2
C1-C2-O7: 114.4
C3-C2-O7: 119.2
C2-C3-C4: 125.0
C3-C4-C5: 118.8
C3-C4-C6: 118.8
C5-C4-C6: 59.5
C4-C5-C6: 60.3
C5-C6-C4: 60.2
C2-O7-C8: 117.1
O7-C8-C9: 116.4
O7-C8-C13: 123.0
C9-C8-C13: 120.6
C8-C9-C10: 119.6

C/C(=C\C1CC1)Oc1ccccc1:

bond: length (Å)
C1-C2: 1.489
C2=C3: 1.337
C3-C4: 1.487
C4-C5: 1.504
C5-C6: 1.502
C2-O7: 1.380
O7-C8: 1.380
C8:C9: 1.388
C9:C10: 1.390
C10:C11: 1.391
C11:C12: 1.391
C12:C13: 1.391
C6-C4: 1.506
C13:C8: 1.387
C1-H14: 1.090
C1-H15: 1.090
C1-H16: 1.085
C3-H17: 1.083
C4-H18: 1.083
C5-H19: 1.079
C5-H20: 1.080
C6-H21: 1.080
C6-H22: 1.080
C9-H23: 1.081
C10-H24: 1.081
C11-H25: 1.080
C12-H26: 1.081
C13-H27: 1.081

angle: value (degrees)
C1-C2-C3: 126.8
C1-C2-O7: 109.3
C3-C2-O7: 123.9
C2-C3-C4: 124.0
C3-C4-C5: 118.6
C3-C4-C6: 121.0
C5-C4-C6: 59.8
C4-C5-C6: 60.2
C5-C6-C4: 60.0
C2-O7-C8: 117.6
O7-C8-C9: 119.5
O7-C8-C13: 119.4
C9-C8-C13: 121.1
C8-C9-C10: 119.2